# Bond dissociation enthalpy by substituent, computed (isolated molecules, 298.15 K, ±0.5 kcal/mol)

substituent	molecule	product	bond dissociation enthalpy (kcal/mol)
fluoro	CN(C)c1ccc(F)[nH]1	CN(C)C1=CC=C(F)[N]1 + [H]	68.2
phenoxy	CN(C)c1ccc(Oc2ccccc2)[nH]1	CN(C)C1=CC=C(Oc2ccccc2)[N]1 + [H]	69.1
2-thienyl	CN(C)c1ccc(-c2cccs2)[nH]1	CN(C)C1=CC=C(c2cccs2)[N]1 + [H]	70.6
methylthio	CSc1ccc(N(C)C)[nH]1	CSC1=CC=C(N(C)C)[N]1 + [H]	73.2
isopropyl	CC(C)c1ccc(N(C)C)[nH]1	CC(C)C1=CC=C(N(C)C)[N]1 + [H]	74.4
cyano	CN(C)c1ccc(C#N)[nH]1	CN(C)C1=CC=C(C#N)[N]1 + [H]	76.4
H	CN(C)c1ccc[nH]1	CN(C)C1=CC=C[N]1 + [H]	76.4
methoxycarbonyl	COC(=O)c1ccc(N(C)C)[nH]1	COC(=O)C1=CC=C(N(C)C)[N]1 + [H]	80.9

substituent	molecule	product	bond dissociation enthalpy (kcal/mol)
amino	NCOC(=O)C(N)O	NCOC(=O)C(N)[O] + [H]	108.3
methoxycarbonyl	COC(=O)COC(=O)C(N)O	COC(=O)COC(=O)C(N)[O] + [H]	108.7
vinyl	C=CCOC(=O)C(N)O	C=CCOC(=O)C(N)[O] + [H]	108.8
tert-butyl	CC(C)(C)COC(=O)C(N)O	CC(C)(C)COC(=O)C(N)[O] + [H]	109.1
isopropyl	CC(C)COC(=O)C(N)O	CC(C)COC(=O)C(N)[O] + [H]	109.2
acetyl	CC(=O)COC(=O)C(N)O	CC(=O)COC(=O)C(N)[O] + [H]	109.2
carboxy	NC(O)C(=O)OCC(=O)O	NC([O])C(=O)OCC(=O)O + [H]	109.4
carbamoyl	NC(=O)COC(=O)C(N)O	NC(=O)COC(=O)C(N)[O] + [H]	110.5